Geometry (computed, gas phase, Å, at the energy minimum)

32
C16H15N
C -0.644 -1.237 -3.801
C 0.936 3.751 1.962
C -2.023 -1.430 -3.825
C 1.488 1.420 1.605
H 0.263 4.583 1.807
H -3.809 -1.847 -2.688
C 1.203 0.086 1.062
H -1.226 -3.514 0.582
H 0.734 -2.292 0.108
H 2.035 -0.612 1.082
C -2.737 -1.708 -2.660
H -0.115 -1.023 -4.718
H -2.553 -1.363 -4.765
H -1.523 -2.152 1.687
C 0.034 -0.337 0.569
H 3.892 2.992 3.428
C 2.666 1.619 2.328
C -1.381 -2.431 0.646
N -2.524 -2.009 -0.176
H 2.349 4.903 3.103
C -2.030 -1.798 -1.469
H -3.338 -2.600 -0.114
H 3.344 0.787 2.470
C 2.110 3.933 2.689
C -0.646 -1.615 -1.437
H -0.830 0.320 0.548
C 2.975 2.862 2.869
H -0.276 2.392 0.843
C -0.180 -1.707 0.000
C 0.052 -1.322 -2.594
C 0.629 2.510 1.423
H 1.122 -1.163 -2.564
SMILES: C(=C\[C@H]1CNc2ccccc21)/c1ccccc1